## Proton affinities, computed (gas phase, 298.15 K, ±0.5 kcal/mol)

### CC1CCN(C(N)=O)C(=O)C1

| ion formed | atom | proton affinity (kcal/mol) |
| --- | --- | --- |
| CC1CCN(C(N)=[OH+])C(=O)C1 | O | 216.4 |
| CC1CCN(C(N)=O)C(=[OH+])C1 | O | 216.3 |

### CC(C)N1CC(N(C)C)CC1=O

| ion formed | atom | proton affinity (kcal/mol) |
| --- | --- | --- |
| CC(C)N1CC([NH+](C)C)CC1=O | N | 224.8 |
| CC(C)N1CC(N(C)C)CC1=[OH+] | O | 221.7 |

### O=C(C=CCC1CC1)Cc1ccccc1

| ion formed | atom | proton affinity (kcal/mol) |
| --- | --- | --- |
| [OH+]=C(C=CCC1CC1)Cc1ccccc1 | O | 214.8 |